# Computed heats of reaction (isolated molecules, 298.15 K, from a machine-learned potential, ±0.6 kcal/mol)

reaction	type	ΔH (kcal/mol)
NCc1nc(N)cs1 + nitric acid (O[N+](=O)[O-]) = NCc1nc(N)c([N+](=O)[O-])s1 + water (O)	nitration of the aromatic ring with nitric acid	-32.4
NCc1nc(N)cs1 + chlorine (ClCl) = NCc1nc(N)c(Cl)s1 + hydrogen chloride (Cl)	chlorination of the aromatic ring	-25.8
NCc1nc(N)cs1 + methane (C) = methylamine (CN) + Cc1nc(N)cs1	exchange of groups with methane	3.9
NCc1nc(N)cs1 + chlorine (ClCl) = Nc1csc(C(N)Cl)n1 + hydrogen chloride (Cl)	chlorination of a saturated carbon	-33.2
NCc1nc(S)cs1 + nitric acid (O[N+](=O)[O-]) = NCc1nc(S)c([N+](=O)[O-])s1 + water (O)	nitration of the aromatic ring with nitric acid	-26.3
NCc1nc(S)cs1 + chlorine (ClCl) = NC(Cl)c1nc(S)cs1 + hydrogen chloride (Cl)	chlorination of a saturated carbon	-32.7
NCc1nc(S)cs1 + chlorine (ClCl) = NCc1nc(S)c(Cl)s1 + hydrogen chloride (Cl)	chlorination of the aromatic ring	-25.1
NCc1nc(S)cs1 + methane (C) = methylamine (CN) + Cc1nc(S)cs1	exchange of groups with methane	3.8
Nc1csc(Br)n1 + hydrogen chloride (Cl) = Nc1csc(Cl)n1 + hydrogen bromide (Br)	exchange of bromine for chlorine	1.1
Nc1csc(Br)n1 + chlorine (ClCl) = Nc1nc(Br)sc1Cl + hydrogen chloride (Cl)	chlorination of the aromatic ring	-25.3
Nc1csc(Br)n1 + nitric acid (O[N+](=O)[O-]) = Nc1nc(Br)sc1[N+](=O)[O-] + water (O)	nitration of the aromatic ring with nitric acid	-31.2
Nc1csc(C(F)(F)F)n1 + nitric acid (O[N+](=O)[O-]) = Nc1nc(C(F)(F)F)sc1[N+](=O)[O-] + water (O)	nitration of the aromatic ring with nitric acid	-29.3
Nc1csc(C(F)(F)F)n1 + chlorine (ClCl) = Nc1nc(C(F)(F)F)sc1Cl + hydrogen chloride (Cl)	chlorination of the aromatic ring	-25.0
Nc1csc(C(F)(F)F)n1 + methane (C) = Cc1nc(N)cs1 + fluoroform (FC(F)F)	exchange of groups with methane	-1.2
Nc1csc(C=O)n1 + chlorine (ClCl) = Nc1nc(C=O)sc1Cl + hydrogen chloride (Cl)	chlorination of the aromatic ring	-25.6
Nc1csc(C=O)n1 + methane (C) = formaldehyde (C=O) + Cc1nc(N)cs1	exchange of groups with methane	10.2
Nc1csc(C=O)n1 + methylamine (CN) = CN=Cc1nc(N)cs1 + water (O)	imine formation with methylamine	-6.6
Nc1csc(C=O)n1 + nitric acid (O[N+](=O)[O-]) = Nc1nc(C=O)sc1[N+](=O)[O-] + water (O)	nitration of the aromatic ring with nitric acid	-29.2
Nc1csc(F)n1 + nitric acid (O[N+](=O)[O-]) = Nc1nc(F)sc1[N+](=O)[O-] + water (O)	nitration of the aromatic ring with nitric acid	-31.9
Nc1csc(F)n1 + chlorine (ClCl) = Nc1nc(F)sc1Cl + hydrogen chloride (Cl)	chlorination of the aromatic ring	-25.2